## Geometry and vibrations, computed (gas phase, Å, at the energy minimum)

### C=C[C@@H](OC)OC/C=C\C, C8H14O2

24
C=C[C@@H](OC)OC/C=C\C
O -0.616 -1.685 -0.214
C -0.993 -0.445 0.278
C 2.595 0.745 -0.434
H -0.724 0.361 -0.422
H 0.268 1.198 2.803
C -2.470 -0.477 0.499
H 0.914 -2.828 -0.809
H 1.374 -1.569 0.338
H 2.362 1.808 -0.348
H 2.116 0.701 -2.576
H -1.367 1.430 2.147
C 0.775 -1.782 -0.544
H -2.915 1.277 -0.572
H -2.831 -1.304 1.097
H 3.680 0.668 -0.515
H 2.281 0.255 0.483
C -0.347 1.121 1.911
H -4.354 0.427 0.217
C 1.143 -0.906 -1.700
H 0.053 1.786 1.139
O -0.296 -0.227 1.494
C 1.931 0.172 -1.647
H 0.710 -1.183 -2.653
C -3.291 0.458 0.027

Harmonic vibrations (cm^-1): 23, 62, 81, 104, 123, 152, 175, 221, 243, 315, 330, 353, 401, 452, 540, 569, 584, 694, 746, 906, 923, 951, 988, 1004, 1009, 1017, 1030, 1035, 1068, 1126, 1142, 1171, 1188, 1201, 1234, 1271, 1304, 1308, 1370, 1378, 1390, 1414, 1447, 1470, 1480, 1493, 1495, 1499, 1519, 1523, 1699, 1713, 2965, 3002, 3034, 3068, 3081, 3090, 3125, 3137, 3142, 3143, 3147, 3167, 3180, 3237
Zero-point energy: 5.669 eV
Entropy at 298.15 K (vibrations below 60 cm^-1 counted as 60): 451.1 J/(mol K)
Rotational constants (GHz): 1.842, 0.875, 0.742

### COCC1C=CC=CC=C1, C9H12O

22
COCC1C=CC=CC=C1
H -1.592 -1.005 -0.675
H -0.104 2.853 -2.749
O -0.831 1.393 -1.471
H 0.186 1.756 0.937
H -0.965 1.511 -3.535
H -1.512 -2.821 0.924
H 0.365 -0.056 -2.319
C -0.941 2.155 -2.650
H 1.592 -1.443 3.380
C -0.739 -1.116 -0.017
H 0.452 -3.216 2.345
H 1.337 -0.756 -0.180
C 0.435 0.708 1.049
C 0.767 0.207 2.253
C 0.413 -0.166 -0.171
H -1.869 2.715 -2.591
C 0.963 -1.198 2.532
C -0.712 -2.091 0.911
H 1.227 1.283 -1.536
H 0.874 0.887 3.089
C 0.352 0.625 -1.459
C 0.303 -2.225 1.933

Harmonic vibrations (cm^-1): 75, 93, 105, 206, 231, 268, 301, 338, 362, 423, 426, 600, 603, 718, 728, 759, 822, 890, 892, 943, 950, 969, 981, 997, 1036, 1045, 1100, 1157, 1173, 1188, 1202, 1222, 1228, 1241, 1270, 1315, 1330, 1391, 1418, 1437, 1478, 1482, 1500, 1512, 1526, 1583, 1654, 1665, 2973, 2994, 3004, 3011, 3049, 3141, 3149, 3157, 3163, 3174, 3184, 3186
Zero-point energy: 5.146 eV
Entropy at 298.15 K (vibrations below 60 cm^-1 counted as 60): 400.6 J/(mol K)
Rotational constants (GHz): 3.240, 0.783, 0.681

### c1cc([C@@H]2CO2)ccc1C1CCC1, C12H14O

27
c1cc([C@@H]2CO2)ccc1C1CCC1
C 2.560 0.115 -1.717
C -2.042 -0.474 0.771
C -0.570 1.275 0.006
C 0.270 -0.951 0.258
H 1.804 1.912 -0.768
C -0.980 -1.373 0.688
H -0.412 2.315 -0.248
H 2.424 0.518 -2.718
C 3.099 0.551 0.313
C 3.900 0.365 -0.993
H 4.354 1.301 -1.315
H -4.490 0.002 -0.439
H 4.649 -0.422 -1.024
C 0.497 0.381 -0.092
C -1.826 0.858 0.432
H -2.639 1.566 0.522
H -1.134 -2.409 0.965
H 3.416 1.319 1.015
C -4.592 -0.619 0.444
H 2.986 -0.394 0.844
H -5.443 -1.287 0.471
C -3.380 -0.950 1.201
C 1.844 0.844 -0.550
H 1.080 -1.668 0.202
O -4.297 0.037 1.676
H 2.305 -0.944 -1.720
H -3.385 -1.869 1.776

Harmonic vibrations (cm^-1): 33, 64, 81, 99, 162, 173, 238, 301, 330, 414, 420, 456, 549, 566, 618, 647, 720, 744, 789, 791, 840, 856, 865, 895, 910, 926, 938, 949, 971, 988, 1011, 1022, 1038, 1042, 1101, 1110, 1141, 1155, 1175, 1198, 1205, 1228, 1231, 1251, 1254, 1261, 1273, 1282, 1286, 1321, 1335, 1386, 1421, 1461, 1484, 1492, 1518, 1526, 1559, 1623, 1666, 3054, 3061, 3065, 3069, 3106, 3116, 3122, 3135, 3135, 3165, 3171, 3182, 3195, 3205
Zero-point energy: 6.272 eV
Entropy at 298.15 K (vibrations below 60 cm^-1 counted as 60): 443.6 J/(mol K)
Rotational constants (GHz): 3.053, 0.340, 0.328

### CC(C)C[C@@H](C)CO, C7H16O

24
CC(C)C[C@@H](C)CO
H -0.779 -0.868 1.095
H -1.030 0.962 -1.315
H 1.216 1.186 -1.447
H 1.230 2.122 0.048
H -1.581 -1.135 -2.565
C -0.468 0.013 0.522
H -0.744 0.887 1.122
H 3.493 -0.256 2.451
C 1.570 1.194 -0.417
H 0.087 -1.138 -2.002
H 1.464 0.853 2.285
H -3.018 0.927 0.174
O 3.093 -0.227 1.581
C 1.689 -0.069 1.737
H 1.346 -0.922 -0.159
C -1.276 0.043 -0.776
H 2.658 1.197 -0.430
H -3.362 0.134 -1.365
H -3.059 -0.834 0.078
H 1.270 -0.910 2.298
C 1.051 -0.007 0.362
C -0.952 -1.143 -1.675
C -2.765 0.073 -0.455
H -1.133 -2.082 -1.146

Harmonic vibrations (cm^-1): 64, 85, 127, 148, 230, 234, 244, 259, 280, 317, 339, 415, 416, 448, 545, 826, 844, 886, 931, 936, 946, 976, 998, 1051, 1073, 1107, 1157, 1183, 1201, 1205, 1242, 1269, 1293, 1313, 1352, 1374, 1391, 1401, 1407, 1416, 1422, 1456, 1483, 1494, 1500, 1504, 1511, 1515, 1518, 1525, 2988, 2996, 3022, 3024, 3028, 3028, 3031, 3038, 3055, 3096, 3101, 3105, 3109, 3114, 3133, 3863
Zero-point energy: 6.050 eV
Entropy at 298.15 K (vibrations below 60 cm^-1 counted as 60): 415.0 J/(mol K)
Rotational constants (GHz): 3.948, 0.919, 0.882

### NCC[C@@H](CC=O)c1ccc(F)cc1, C11H14FNO

28
NCC[C@@H](CC=O)c1ccc(F)cc1
H 0.545 -2.080 -0.496
C -0.902 0.188 0.063
H 2.505 -3.360 -0.777
H -0.506 0.853 -1.945
H 1.543 0.048 -1.237
C 1.863 2.465 1.448
C -3.154 -0.644 0.437
F -4.681 -0.649 -1.347
H 0.916 2.379 -0.441
C -1.242 0.437 -1.269
C 0.723 2.016 0.574
H -0.162 2.564 0.916
H 2.547 0.100 0.205
H -1.627 -0.561 1.934
C 0.477 0.509 0.590
C -3.448 -0.378 -0.886
O 2.486 1.743 2.188
C 1.578 -0.225 -0.179
H 0.522 0.185 1.632
H 3.464 -2.115 -0.377
N 2.579 -2.352 -0.807
C -2.513 0.157 -1.754
H -3.910 -1.067 1.081
H 1.468 -2.008 1.001
C 1.484 -1.735 -0.062
H -2.783 0.345 -2.783
H 2.102 3.542 1.392
C -1.873 -0.356 0.900

Harmonic vibrations (cm^-1): 29, 50, 64, 81, 88, 131, 170, 196, 206, 226, 253, 312, 361, 410, 422, 437, 481, 534, 552, 645, 671, 711, 736, 768, 822, 831, 848, 855, 877, 916, 957, 959, 976, 1012, 1032, 1035, 1095, 1106, 1117, 1136, 1173, 1178, 1215, 1229, 1266, 1276, 1293, 1321, 1334, 1339, 1356, 1378, 1399, 1419, 1437, 1449, 1454, 1493, 1524, 1552, 1643, 1658, 1661, 1778, 2925, 2975, 3017, 3034, 3045, 3058, 3067, 3089, 3179, 3180, 3214, 3215, 3501, 3588
Zero-point energy: 6.324 eV
Entropy at 298.15 K (vibrations below 60 cm^-1 counted as 60): 497.3 J/(mol K)
Rotational constants (GHz): 1.002, 0.370, 0.307

### C=C[C@@H](OC/C=C/OC)C(C)C, C10H18O2

30
C=C[C@@H](OC/C=C/OC)C(C)C
H 0.287 2.516 0.535
H -1.535 2.404 -2.772
C 0.811 -2.441 2.228
H 2.110 -2.362 5.180
H 0.540 -1.645 4.744
C 1.539 -1.896 4.384
H 1.209 1.694 -1.625
C -0.130 2.847 -0.413
H 2.040 -0.986 4.051
H -0.219 1.642 -3.661
H 0.308 3.811 -0.670
H 0.828 -3.215 1.472
H -1.533 0.578 -0.975
C -1.181 -1.262 -2.793
C 0.129 1.830 -1.516
H 0.183 -0.491 2.760
O 0.172 0.079 0.081
C -0.215 -0.574 -2.188
H -1.537 -0.730 0.882
H -2.223 -1.085 -2.559
H -0.961 -2.011 -3.540
C -0.448 2.318 -2.840
C 0.194 -1.275 2.017
H -0.052 3.302 -3.084
O 1.472 -2.843 3.336
C -0.450 0.469 -1.137
H 0.826 -0.768 -2.426
H -1.205 2.995 -0.282
C -0.487 -1.004 0.722
H -0.471 -1.897 0.089

Harmonic vibrations (cm^-1): 25, 50, 58, 67, 82, 120, 170, 203, 218, 236, 243, 264, 300, 315, 323, 377, 383, 426, 454, 461, 557, 655, 710, 820, 865, 914, 934, 945, 951, 968, 972, 992, 1014, 1022, 1032, 1110, 1122, 1157, 1179, 1185, 1199, 1211, 1216, 1255, 1273, 1293, 1309, 1316, 1336, 1355, 1371, 1388, 1403, 1420, 1430, 1463, 1478, 1495, 1497, 1502, 1509, 1517, 1521, 1522, 1691, 1712, 2956, 2980, 3024, 3027, 3029, 3034, 3036, 3092, 3098, 3104, 3124, 3138, 3139, 3149, 3162, 3194, 3202, 3232
Zero-point energy: 7.208 eV
Entropy at 298.15 K (vibrations below 60 cm^-1 counted as 60): 507.8 J/(mol K)
Rotational constants (GHz): 1.678, 0.368, 0.315